Enthalpies of isomers, computed (gas phase, 298.15 K)

**C13H23FN3PS (±0.3 kcal/mol)**

isomer	relative enthalpy (kcal/mol)
CC[P@](C)[C@H]1CCCC[C@H](C)[C@H]1Sc1nn[nH]c1F	0.0
CC[P@](C)[C@@H]1CCCC[C@H](C)[C@@H]1Sc1nn[nH]c1F	0.4
CC[P@](C)[C@H]1CCCC[C@@H](C)[C@@H]1Sc1nn[nH]c1F	1.3
CC[P@](C)[C@@H]1CCCC[C@H](C)[C@H]1Sc1nn[nH]c1F	5.2

**C15H14O2S (±0.3 kcal/mol)**

isomer	relative enthalpy (kcal/mol)
Cc1ccc(/C=C/c2csc(O)c2)c2c1OCC2	0.0
Cc1ccc(/C=C\c2csc(O)c2)c2c1OCC2	1.3

**C18H32N2O2 (±0.3 kcal/mol)**

isomer	relative enthalpy (kcal/mol)
C[C@H]1CCC[C@H](OC[C@]23CC[C@H](/C=N\O)[C@H]2CCCN3)CC1	0.0
C[C@H]1CCC[C@H](OC[C@]23CC[C@@H](/C=N/O)[C@H]2CCCN3)CC1	0.8
C[C@H]1CCC[C@H](OC[C@]23CC[C@@H](/C=N/O)[C@@H]2CCCN3)CC1	6.5
C[C@H]1CCC[C@H](OC[C@]23CC[C@H](/C=N\O)[C@@H]2CCCN3)CC1	6.5

**C15H25N3O3 (±0.9 kcal/mol)**

isomer	relative enthalpy (kcal/mol)
C=CNC(=O)[C@H]1CCCC[C@H](C(=O)N[C@@H]2CCCOC2)N1	0.0
CC(=O)[C@]12C[C@@H](NC(=O)[C@H]3CCOC[C@H]3C)NC[C@H]1CN2	19.3
CO[C@]1(Oc2cc(O)cnc2C(C)(C)C(C)C)CCNN1	37.7
Cc1ccc(CO[C@H]2CC[C@@H](OCO)C[C@@H]2N(C)C)nn1	48.7